Electron affinities of radicals (calculated, isolated molecules, 298.15 K, from a machine-learned potential, ±2 kJ/mol)

radical	anion	electron affinity (kJ/mol)
[O]C(=O)CNC(=O)c1cccc(S)c1	O=C([O-])CNC(=O)c1cccc(S)c1	406.3
O=C(O)[CH]NC(=O)c1cccc(S)c1	O=C(O)[CH-]NC(=O)c1cccc(S)c1	193.6
O=C(O)C[N]C(=O)c1cccc(S)c1	O=C(O)C[N-]C(=O)c1cccc(S)c1	383.0
O=C(O)CNC(=O)c1cccc([S])c1	O=C(O)CNC(=O)c1cccc([S-])c1	271.8